Geometry and vibrations (calculated, gas phase, Å, at the energy minimum)

C[C@@H](CS(C)(=O)=O)C(N)=O, C5H11NO3S

21
C5H11NO3S
C 2.3695 -0.2378 0.8678
C 1.0343 0.3104 0.3740
C 0.6528 -0.3678 -0.9384
S -0.8310 0.2801 -1.6941
C -2.1412 -0.6945 -1.0215
O -0.7610 0.0046 -3.0984
O -1.0024 1.6355 -1.2397
C -0.0323 0.0546 1.4301
N -0.7309 1.1477 1.8283
O -0.2232 -1.0593 1.8861
H 2.6821 0.2759 1.7752
H 2.2763 -1.2985 1.0921
H 3.1401 -0.0993 0.1109
H 1.1152 1.3812 0.1908
H 0.5163 -1.4422 -0.8108
H 1.4205 -0.2020 -1.6945
H -2.0238 -1.7180 -1.3657
H -2.1287 -0.6435 0.0635
H -3.0562 -0.2617 -1.4194
H -1.5072 0.9905 2.4475
H -0.7689 1.9443 1.2163

Harmonic vibrations (cm^-1): 46, 71, 100, 144, 190, 211, 237, 257, 280, 300, 326, 384, 458, 471, 483, 524, 599, 612, 706, 765, 783, 790, 909, 957, 974, 990, 1051, 1092, 1125, 1154, 1169, 1205, 1280, 1303, 1347, 1360, 1373, 1412, 1434, 1452, 1459, 1465, 1500, 1514, 1637, 1762, 3047, 3063, 3064, 3085, 3126, 3127, 3138, 3170, 3179, 3575, 3707
Zero-point energy: 4.646 eV
Entropy at 298.15 K (vibrations below 60 cm^-1 counted as 60): 438.1 J/(mol K)
Rotational constants (GHz): 1.822, 0.863, 0.758

C[C@@H](CS(C)(=O)=O)N(C)C, C6H15NO2S

25
C6H15NO2S
C -1.2426 1.9231 -0.3336
C -0.4670 0.6213 -0.5397
C 1.0262 0.9120 -0.6078
S 2.0078 -0.4091 -1.2947
C 2.2198 -1.5756 0.0110
O 3.2961 0.1499 -1.5932
O 1.2421 -1.0350 -2.3358
N -0.7437 -0.4294 0.4440
C -0.7236 0.0289 1.8220
C -1.9873 -1.1228 0.1579
H -2.3104 1.7294 -0.2387
H -1.0973 2.5823 -1.1882
H -0.9109 2.4529 0.5592
H -0.7451 0.2019 -1.5072
H 1.4589 1.1716 0.3588
H 1.2294 1.7370 -1.2926
H 1.2379 -1.9051 0.3358
H 2.7987 -2.3891 -0.4204
H 2.7753 -1.1038 0.8170
H -1.5692 0.6828 2.0735
H 0.1979 0.5699 2.0339
H -0.7619 -0.8366 2.4824
H -2.8736 -0.4792 0.2527
H -2.1031 -1.9511 0.8560
H -1.9543 -1.5262 -0.8523

Harmonic vibrations (cm^-1): 45, 68, 104, 156, 194, 222, 237, 246, 263, 278, 299, 316, 333, 356, 419, 477, 501, 531, 545, 711, 762, 786, 891, 920, 981, 985, 997, 1065, 1072, 1093, 1121, 1154, 1174, 1182, 1197, 1269, 1282, 1319, 1343, 1356, 1382, 1406, 1426, 1440, 1450, 1454, 1474, 1477, 1492, 1498, 1503, 1510, 1518, 1528, 2959, 2972, 3041, 3059, 3060, 3074, 3074, 3076, 3115, 3117, 3121, 3123, 3126, 3165, 3182
Zero-point energy: 5.894 eV
Entropy at 298.15 K (vibrations below 60 cm^-1 counted as 60): 450.1 J/(mol K)
Rotational constants (GHz): 1.879, 0.751, 0.693

C[C@@H](CS(C)(=O)=O)OO, C4H10O4S

19
C4H10O4S
C 1.6088 -1.3538 -1.2414
C 0.4333 -0.8448 -0.4321
C 0.7752 0.4801 0.2483
S -0.6023 1.3977 0.9073
C -1.5957 0.2040 1.7415
O -0.0855 2.3142 1.8784
O -1.3673 1.9130 -0.2004
O -0.7577 -0.7735 -1.2018
O -0.5594 0.2196 -2.2354
H 2.4872 -1.4685 -0.6072
H 1.3638 -2.3178 -1.6807
H 1.8397 -0.6523 -2.0395
H 0.1597 -1.5805 0.3286
H 1.2292 1.1798 -0.4546
H 1.4658 0.3206 1.0748
H -1.9871 -0.5034 1.0167
H -2.4019 0.7720 2.2001
H -0.9985 -0.2804 2.5096
H -1.0073 0.9739 -1.8123

Harmonic vibrations (cm^-1): 81, 128, 172, 201, 224, 226, 253, 283, 300, 335, 353, 466, 471, 543, 586, 622, 710, 820, 832, 878, 897, 964, 976, 984, 1063, 1122, 1159, 1169, 1227, 1288, 1351, 1361, 1369, 1382, 1413, 1446, 1458, 1464, 1472, 1491, 1510, 3051, 3053, 3061, 3070, 3132, 3135, 3150, 3165, 3181, 3612
Zero-point energy: 4.132 eV
Entropy at 298.15 K (vibrations below 60 cm^-1 counted as 60): 407.1 J/(mol K)
Rotational constants (GHz): 2.391, 1.013, 0.920

C[C@@H](CS(C)(=O)=O)S(C)(=O)=O, C5H12O4S2

23
C5H12O4S2
C 0.9015 -1.6012 -0.2558
C 0.0062 -0.3877 -0.4604
C 0.0967 0.6409 0.6642
S -0.7531 0.0501 2.1166
C -0.8455 1.4963 3.1229
O -2.0825 -0.3149 1.7203
O 0.0762 -0.9075 2.7895
S 0.4412 0.5073 -1.9562
C 0.1305 -0.6426 -3.2599
O -0.4905 1.5901 -2.0980
O 1.8494 0.7814 -1.9183
H 0.7631 -2.3315 -1.0505
H 1.9464 -1.2960 -0.2373
H 0.6615 -2.0788 0.6909
H -1.0404 -0.6704 -0.5911
H -0.4031 1.5648 0.3714
H 1.1309 0.8463 0.9379
H 0.1602 1.8559 3.3221
H -1.3215 1.1792 4.0480
H -1.4494 2.2465 2.6210
H 0.8287 -1.4708 -3.1952
H 0.2955 -0.0809 -4.1764
H -0.9020 -0.9766 -3.2056

Harmonic vibrations (cm^-1): 28, 43, 84, 122, 179, 186, 201, 217, 229, 238, 274, 320, 327, 367, 376, 441, 489, 503, 522, 546, 693, 752, 786, 796, 868, 922, 968, 972, 974, 984, 1047, 1080, 1138, 1176, 1187, 1217, 1257, 1326, 1352, 1355, 1356, 1370, 1380, 1426, 1457, 1460, 1463, 1465, 1466, 1509, 1510, 3056, 3061, 3064, 3065, 3073, 3134, 3138, 3148, 3168, 3168, 3178, 3184
Zero-point energy: 4.950 eV
Entropy at 298.15 K (vibrations below 60 cm^-1 counted as 60): 473.0 J/(mol K)
Rotational constants (GHz): 1.768, 0.473, 0.446